## Reaction energies (calculated, isolated molecules, 298.15 K, from a machine-learned potential, ±2 kJ/mol)

| reaction | ΔH (kJ/mol) | Gibbs energy of reaction (kJ/mol) |
| --- | --- | --- |
| ONc1cnoc1 + chlorine, ClCl ⇌ ONc1conc1Cl + hydrogen chloride, Cl | -114.0 | -111.0 |
| ONc1cnoc1 + chlorine, ClCl ⇌ ONc1cnoc1Cl + hydrogen chloride, Cl | -111.2 | -109.1 |